Conformers, computed (gas phase, atoms numbered as in the SMILES, hydrogens last, ±0.4 kJ/mol):

FC(F)(F)[C@H]1C[C@@H]1/C=C/S

conformer: shape | ΔE (kJ/mol)
1: F1-C2-C5-C6 87°; C6-C7-C8-C9 27°; C8-C9-S10-H17 1° | 0.0
2: F1-C2-C5-C6 -153°; C6-C7-C8-C9 23°; C8-C9-S10-H17 -156° | 0.9
3: F1-C2-C5-C6 -36°; C6-C7-C8-C9 -30°; C8-C9-S10-H17 -1° | 5.6

FC(F)(F)[C@H]1C[C@@H]1/C=C\S

1: F1-C2-C5-C6 88°; C6-C7-C8-C9 -144°; C8-C9-S10-H17 2° | 0.0
2: F1-C2-C5-C6 -154°; C6-C7-C8-C9 75°; C8-C9-S10-H17 -3° | 2.1
3: F1-C2-C5-C6 85°; C6-C7-C8-C9 58°; C8-C9-S10-H17 -180° | 2.3
4: F1-C2-C5-C6 -37°; C6-C7-C8-C9 -146°; C8-C9-S10-H17 -178° | 3.3
5: F1-C2-C5-C6 87°; C6-C7-C8-C9 -31°; C8-C9-S10-H17 -172° | 9.3

CCO[C@]1(F)Cc2ncnnc2N[C@H]1OC

1: C1-C2-O3-C4 169°; C2-O3-C4-F5 -69°; N13-C14-O15-C16 -148° | 0.0
2: C1-C2-O3-C4 -67°; C2-O3-C4-F5 79°; N13-C14-O15-C16 -68° | 3.5
3: C1-C2-O3-C4 66°; C2-O3-C4-F5 -75°; N13-C14-O15-C16 -70° | 4.8
4: C1-C2-O3-C4 -164°; C2-O3-C4-F5 64°; N13-C14-O15-C16 -159° | 16.7
5: C1-C2-O3-C4 172°; C2-O3-C4-F5 -52°; N13-C14-O15-C16 58° | 18.8

CCO[C@]1(F)Cc2ncnnc2N[C@@H]1OC

1: C1-C2-O3-C4 168°; C2-O3-C4-F5 -67°; N13-C14-O15-C16 65° | 0.0
2: C1-C2-O3-C4 -166°; C2-O3-C4-F5 70°; N13-C14-O15-C16 145° | 4.1
3: C1-C2-O3-C4 179°; C2-O3-C4-F5 -50°; N13-C14-O15-C16 150° | 7.9
4: C1-C2-O3-C4 106°; C2-O3-C4-F5 64°; N13-C14-O15-C16 144° | 9.6
5: C1-C2-O3-C4 171°; C2-O3-C4-F5 -62°; N13-C14-O15-C16 -61° | 10.3

N#C[C@H]1N[C@@H](N)C[C@H]1C#CCN

1: N4-C5-N6-H16 -65°; C10-C11-N12-H23 -59° | 0.0
2: N4-C5-N6-H16 57°; C10-C11-N12-H23 -58° | 0.1
3: N4-C5-N6-H16 57°; C10-C11-N12-H23 59° | 2.2
4: N4-C5-N6-H16 76°; C10-C11-N12-H23 -57° | 2.9
5: N4-C5-N6-H16 -164°; C10-C11-N12-H23 -56° | 3.1

N#C[C@H]1N[C@@H](N)C[C@@H]1C#CCN

1: N4-C5-N6-H16 -163°; C10-C11-N12-H23 58° | 0.0
2: N4-C5-N6-H16 -55°; C10-C11-N12-H23 58° | 0.3
3: N4-C5-N6-H16 171°; C10-C11-N12-H23 57° | 2.8
4: N4-C5-N6-H16 170°; C10-C11-N12-H23 59° | 3.3
5: N4-C5-N6-H16 -70°; C10-C11-N12-H23 58° | 3.9